Bond lengths and angles of NN[C@H]1CCS[C@H](OCc2cnns2)C1, calculated (isolated molecules, atoms numbered as in the SMILES, hydrogens last):

{"bond": "N1-N2", "length_angstrom": 1.429}
{"bond": "N2-C3", "length_angstrom": 1.459}
{"bond": "C3-C4", "length_angstrom": 1.521}
{"bond": "C4-C5", "length_angstrom": 1.520}
{"bond": "C5-S6", "length_angstrom": 1.810}
{"bond": "S6-C7", "length_angstrom": 1.816}
{"bond": "C7-O8", "length_angstrom": 1.412}
{"bond": "O8-C9", "length_angstrom": 1.410}
{"bond": "C9-C10", "length_angstrom": 1.492}
{"bond": "C10:C11", "length_angstrom": 1.369}
{"bond": "C11:N12", "length_angstrom": 1.366}
{"bond": "N12:N13", "length_angstrom": 1.281}
{"bond": "N13:S14", "length_angstrom": 1.695}
{"bond": "C7-C15", "length_angstrom": 1.519}
{"bond": "C15-C3", "length_angstrom": 1.529}
{"bond": "S14:C10", "length_angstrom": 1.693}

{"angle": "N1-N2-C3", "value_degrees": 111.0}
{"angle": "N2-C3-C4", "value_degrees": 107.9}
{"angle": "N2-C3-C15", "value_degrees": 112.9}
{"angle": "C4-C3-C15", "value_degrees": 112.0}
{"angle": "C3-C4-C5", "value_degrees": 112.4}
{"angle": "C4-C5-S6", "value_degrees": 112.7}
{"angle": "C5-S6-C7", "value_degrees": 97.6}
{"angle": "S6-C7-O8", "value_degrees": 113.1}
{"angle": "S6-C7-C15", "value_degrees": 112.1}
{"angle": "O8-C7-C15", "value_degrees": 106.6}
{"angle": "C7-O8-C9", "value_degrees": 113.7}
{"angle": "O8-C9-C10", "value_degrees": 107.6}
{"angle": "C9-C10-C11", "value_degrees": 127.8}
{"angle": "C9-C10-S14", "value_degrees": 124.8}